**Geometry and vibrations of C#Cc1cc2nc(C)nnc2cc1C(=O)O, C11H7N3O2 (computed, gas phase, Å, at the energy minimum)**

Frequencies (harmonic, cm-1): 16, 61, 70, 86, 132, 155, 166, 210, 276, 316, 324, 375, 398, 424, 434, 458, 479, 561, 588, 608, 627, 643, 648, 660, 692, 705, 735, 785, 800, 820, 856, 919, 944, 950, 1037, 1065, 1072, 1103, 1171, 1202, 1257, 1280, 1309, 1344, 1387, 1412, 1423, 1459, 1483, 1486, 1510, 1578, 1602, 1654, 1811, 2167, 3058, 3128, 3171, 3216, 3230, 3462, 3780
Zero-point energy: 101.2 kcal/mol
Entropy at 298.15 K (vibrations below 60 cm^-1 counted as 60): 486.5 J/(mol K)
Rotational constants (GHz): 1.177, 0.333, 0.260

23
C#Cc1cc2nc(C)nnc2cc1C(=O)O
C 1.8931 3.7055 1.2588
C 1.5496 2.5961 0.9337
C 1.0180 1.3326 0.5297
C -0.3388 1.2616 0.2872
C -0.9290 0.0518 -0.1278
N -2.2639 -0.0214 -0.3638
C -2.7017 -1.1965 -0.7459
C -4.1528 -1.3855 -1.0320
N -1.9334 -2.3300 -0.9206
N -0.6618 -2.2719 -0.7008
C -0.1241 -1.0839 -0.3005
C 1.2635 -1.0147 -0.0624
C 1.8332 0.1647 0.3503
C 3.2947 0.2097 0.6322
O 3.8704 1.1018 1.1946
O 3.9292 -0.8963 0.1888
H 2.2358 4.6657 1.5549
H -0.9646 2.1329 0.4113
H -4.2835 -1.7525 -2.0484
H -4.5666 -2.1372 -0.3618
H -4.6817 -0.4470 -0.9048
H 1.8585 -1.9035 -0.2059
H 4.8559 -0.7818 0.4329